# Calculated geometry and vibrations (gas phase, Å, at the energy minimum)

## C=C(CO/C=C\Br)c1ccncc1, C10H10BrNO

23
C=C(CO/C=C\Br)c1ccncc1
C 1.8712 -1.2639 0.3868
C -0.7236 2.3453 -1.4992
H 2.0458 -2.0409 1.1185
C 0.6918 0.7594 -0.3832
C -0.5711 1.3239 -0.5677
C -1.4637 -1.9906 1.1286
Br -4.0104 -1.2137 0.2008
H 2.2808 2.7165 -2.6464
H -1.6993 2.7863 -1.6571
N 0.2690 2.8404 -2.2403
C 1.7368 1.2814 -1.1486
C 1.4774 2.3021 -2.0508
H 2.7470 0.9176 -1.0264
H 0.5129 -1.1033 2.5365
C 0.9314 -0.3325 0.5868
H 0.0353 0.5912 2.3102
O -1.2750 -0.7262 1.5641
H 2.4777 -1.2797 -0.5074
C 0.0880 -0.3843 1.8323
H -2.7453 -3.4090 0.2420
H -1.4280 0.9656 -0.0167
C -2.5896 -2.3879 0.5421
H -0.6591 -2.6978 1.2950

Vibrational wavenumbers, cm⁻¹: 16, 25, 39, 99, 121, 140, 191, 256, 328, 354, 378, 386, 444, 514, 548, 596, 665, 682, 704, 713, 748, 761, 778, 847, 885, 895, 946, 956, 984, 988, 1008, 1010, 1050, 1095, 1115, 1128, 1152, 1231, 1247, 1250, 1311, 1341, 1354, 1366, 1405, 1441, 1456, 1504, 1533, 1592, 1644, 1683, 1693, 3040, 3122, 3149, 3163, 3172, 3176, 3200, 3214, 3240, 3257
Zero-point energy: 112.0 kcal/mol
Entropy at 298.15 K (vibrations below 60 cm^-1 counted as 60): 469.7 J/(mol K)
Rotational constants (GHz): 0.940, 0.320, 0.254

## CNCc1sc(S(N)(=O)=O)cc1C(=O)OC, C8H12N2O4S2

28
CNCc1sc(S(N)(=O)=O)cc1C(=O)OC
H 2.8286 -1.4947 -0.0665
C -0.2601 -0.0099 -0.4217
C 3.2587 1.1192 0.5003
S 0.6538 -1.2463 1.6137
S -2.0014 -0.9868 3.0464
O -3.0907 -0.0799 2.9335
H -1.5001 0.9816 -4.0858
C -0.9717 -0.6961 1.6645
H 2.3571 1.4085 1.0547
N 2.9979 0.4500 -0.7633
O 0.5706 0.7715 -2.5161
H -1.1187 2.5485 -3.3527
O -1.6006 1.0365 -2.0128
O -1.1542 -1.0557 4.1878
C -1.7581 1.6724 -3.2879
H 2.5096 1.0612 -1.4039
C -0.3530 0.6276 -1.7479
H -2.3018 0.3857 0.3575
C 2.2349 -0.7757 -0.6348
C -1.3284 -0.0505 0.5163
H -1.9546 -3.2216 2.9607
H -3.2428 -2.5739 2.0738
H -2.8030 1.9529 -3.3431
H 2.0821 -1.1849 -1.6320
N -2.6348 -2.4810 2.8739
C 0.8858 -0.6338 0.0340
H 3.8481 0.4611 1.1399
H 3.8468 2.0141 0.3116

Vibrational wavenumbers, cm⁻¹: 31, 39, 55, 80, 90, 99, 116, 147, 159, 174, 201, 236, 245, 267, 281, 308, 337, 357, 378, 394, 423, 466, 482, 530, 548, 581, 605, 635, 707, 748, 781, 800, 816, 872, 879, 905, 941, 985, 1042, 1060, 1089, 1142, 1156, 1168, 1185, 1186, 1206, 1218, 1224, 1282, 1337, 1370, 1400, 1434, 1459, 1472, 1477, 1488, 1497, 1498, 1503, 1508, 1527, 1577, 1593, 1764, 2977, 3043, 3068, 3069, 3110, 3125, 3152, 3185, 3242, 3539, 3546, 3660
Zero-point energy: 133.3 kcal/mol
Entropy at 298.15 K (vibrations below 60 cm^-1 counted as 60): 557.7 J/(mol K)
Rotational constants (GHz): 0.623, 0.288, 0.216

## COc1ccc(CN(C)C=O)cc1, C10H13NO2

26
COc1ccc(CN(C)C=O)cc1
O -2.8955 2.0527 -0.5922
H 2.2633 -1.2696 -0.9869
H 2.8606 -1.4333 3.0163
C -3.8269 1.6694 -1.5842
H 0.1296 -1.0716 -1.9839
C 2.1017 -0.5729 -0.1620
H 1.1022 1.4554 1.3217
H 2.9095 0.1560 -0.1554
C 2.8844 -0.7825 2.1296
H 0.3535 -2.2993 1.1014
C 0.7680 0.1088 -0.3189
H -4.6896 2.3127 -1.4494
C -0.1324 -0.2738 -1.2999
H -2.0504 0.0275 -2.2113
N 2.2020 -1.3107 1.0869
H -1.1060 2.5720 1.1011
H -3.4187 1.8130 -2.5862
C -1.3757 0.3501 -1.4339
H 1.5748 -2.9355 2.2159
O 3.4749 0.2814 2.1176
H 1.7127 -3.2515 0.4798
C -1.7181 1.3745 -0.5600
H -4.1271 0.6273 -1.4614
C -0.8194 1.7696 0.4365
C 1.4160 -2.5135 1.2263
C 0.4065 1.1439 0.5527

Vibrational wavenumbers, cm⁻¹: 24, 44, 64, 97, 148, 176, 189, 246, 267, 287, 326, 340, 390, 415, 424, 478, 522, 588, 645, 662, 721, 771, 821, 839, 859, 892, 948, 984, 993, 1027, 1032, 1082, 1097, 1128, 1160, 1183, 1195, 1206, 1214, 1237, 1283, 1310, 1339, 1355, 1387, 1417, 1452, 1458, 1476, 1479, 1482, 1490, 1506, 1518, 1541, 1555, 1631, 1666, 1742, 2985, 3021, 3027, 3046, 3088, 3089, 3121, 3133, 3159, 3168, 3179, 3206, 3220
Zero-point energy: 136.2 kcal/mol
Entropy at 298.15 K (vibrations below 60 cm^-1 counted as 60): 468.9 J/(mol K)
Rotational constants (GHz): 2.022, 0.378, 0.348

## CO[C@H]1CCC[C@H]1NC(C)=O, C8H15NO2

26
CO[C@H]1CCC[C@H]1NC(C)=O
H -1.6226 -3.0504 1.2914
H 0.7934 2.3244 0.8265
H 3.4056 -1.6852 -0.3516
H -2.7507 0.3040 1.0654
C 0.0636 1.5193 0.8705
C -2.1814 0.7811 0.2689
H 3.7734 -1.1659 -2.0056
H 0.2376 0.9341 1.7749
C -1.3856 1.9973 0.7994
H 1.2761 -1.1227 0.0704
C 0.1526 0.5978 -0.3445
C -1.1382 -0.2134 -0.2692
H 0.1342 1.2118 -1.2464
C -1.9088 -2.2640 0.5990
O -0.8975 -1.2827 0.6394
N 1.3144 -0.2469 -0.4200
H 4.5011 -0.3170 -0.6490
H -1.7628 2.3511 1.7563
O 2.5743 1.2656 -1.5296
H -2.0039 -2.6837 -0.4069
H -1.4131 -0.6376 -1.2399
H -1.4613 2.8256 0.0945
H -2.8781 -1.8603 0.9017
C 2.4654 0.1702 -1.0028
C 3.6012 -0.8239 -0.9867
H -2.8890 1.0714 -0.5062

Vibrational wavenumbers, cm⁻¹: 35, 46, 61, 90, 102, 128, 198, 200, 246, 322, 326, 389, 464, 498, 545, 577, 634, 653, 730, 805, 837, 907, 925, 952, 962, 992, 1011, 1045, 1060, 1071, 1126, 1161, 1178, 1186, 1192, 1218, 1231, 1262, 1270, 1287, 1321, 1332, 1348, 1356, 1390, 1400, 1414, 1480, 1482, 1482, 1495, 1497, 1502, 1515, 1519, 1549, 1738, 3002, 3021, 3054, 3056, 3057, 3062, 3068, 3075, 3104, 3120, 3129, 3137, 3140, 3151, 3647
Zero-point energy: 143.8 kcal/mol
Entropy at 298.15 K (vibrations below 60 cm^-1 counted as 60): 460.6 J/(mol K)
Rotational constants (GHz): 1.704, 0.720, 0.551

## CO[C@H]1CCC[C@@H]1NC(C)=O, C8H15NO2

26
CO[C@H]1CCC[C@@H]1NC(C)=O
N -1.1853 -0.7674 0.1250
O -1.9964 0.4938 -1.5603
H 1.8521 -1.6003 0.4600
H -3.9302 -1.3120 -1.3998
H -2.9054 -2.5086 -0.5790
H -2.6156 -2.0827 -2.2752
H -0.1814 2.2898 -1.3356
H 1.2928 3.2884 -1.4449
C 0.9016 2.2755 -1.4681
H -0.1671 0.6685 2.7148
H 0.8726 -0.1951 -1.2828
C 1.7727 -0.0423 1.9545
C 2.0656 -0.5311 0.5380
C -2.9186 -1.6974 -1.3039
H 3.0853 -0.3554 0.2031
H 2.1528 0.9713 2.0730
H -0.1094 -1.0376 2.3152
O 1.5539 1.5588 -0.4350
C 1.0588 0.2420 -0.2970
C -0.2305 0.2324 0.5633
C -2.0038 -0.5552 -0.9363
H 2.2170 -0.6654 2.7285
H -0.7140 1.2032 0.4732
H -1.2263 -1.6483 0.6036
H 1.1187 1.8245 -2.4404
C 0.2403 -0.0492 2.0061

Vibrational wavenumbers, cm⁻¹: 35, 52, 66, 87, 127, 173, 182, 191, 274, 297, 359, 397, 402, 441, 530, 572, 621, 656, 732, 843, 872, 906, 921, 945, 959, 990, 1009, 1043, 1060, 1074, 1111, 1138, 1141, 1190, 1199, 1212, 1235, 1243, 1280, 1301, 1318, 1339, 1345, 1350, 1374, 1403, 1409, 1479, 1483, 1487, 1492, 1496, 1500, 1511, 1521, 1542, 1738, 3010, 3026, 3033, 3042, 3057, 3069, 3082, 3096, 3112, 3119, 3126, 3140, 3143, 3150, 3653
Zero-point energy: 143.7 kcal/mol
Entropy at 298.15 K (vibrations below 60 cm^-1 counted as 60): 457.0 J/(mol K)
Rotational constants (GHz): 1.593, 0.809, 0.611

## NC(=O)c1cc2ccc(C3CC3)cc2o1, C12H11NO2

26
NC(=O)c1cc2ccc(C3CC3)cc2o1
O 0.2869 -1.7179 -1.4712
C -1.2495 1.3469 -0.4787
H 1.6626 0.2065 2.9037
C -0.8900 0.2009 -1.1968
H -0.8525 1.8840 3.5037
H 1.4058 -1.1431 0.9692
C 0.9483 0.9591 2.6003
H -1.9817 2.0397 -0.8684
H 0.9132 -3.6086 -2.5951
C 1.2615 2.3703 3.0328
C 0.3124 0.6937 1.2869
H 0.9803 3.1615 2.3542
C -0.5303 -1.5210 -2.5624
C -0.4957 -2.5284 -3.6409
C -0.6473 1.5753 0.7446
H 0.4238 -4.2737 -4.1275
C -1.2598 -0.3865 -2.4544
C 0.1696 1.6090 3.7172
C 0.6743 -0.4485 0.5807
C 0.0594 -0.6591 -0.6427
N 0.3554 -3.5609 -3.4260
O -1.1899 -2.4134 -4.6332
H -1.9638 -0.0346 -3.1872
H 2.1831 2.5348 3.5694
H 0.3468 1.2533 4.7203
H -0.9227 2.4606 1.3018

Vibrational wavenumbers, cm⁻¹: 44, 63, 91, 114, 140, 175, 190, 267, 272, 278, 357, 401, 412, 455, 509, 550, 579, 611, 622, 650, 677, 728, 758, 771, 796, 825, 830, 831, 865, 868, 905, 930, 950, 969, 978, 1051, 1058, 1076, 1094, 1110, 1132, 1143, 1171, 1206, 1213, 1232, 1270, 1304, 1329, 1362, 1397, 1409, 1468, 1477, 1511, 1541, 1606, 1627, 1648, 1672, 1760, 3146, 3149, 3170, 3180, 3198, 3202, 3232, 3245, 3272, 3613, 3755
Zero-point energy: 129.4 kcal/mol
Entropy at 298.15 K (vibrations below 60 cm^-1 counted as 60): 468.4 J/(mol K)
Rotational constants (GHz): 2.210, 0.273, 0.247